## Calculated molecules in contact (gas phase, best geometry found, against the relaxed molecules far apart, from a machine-learned potential, ±0.1 kcal/mol)

pair                                        energy gained on contact (kcal/mol)
CN(C)CCl with CNC(C)=O (N-methylacetamide)  7.1
CS[C@@H](Br)CO with CF (fluoromethane)      4.1